## Geometry of CC#CC/C(=N\C[SiH3])OC, C7H13NOSi, calculated (isolated molecules, Å, at the energy minimum)

23
CC#CC/C(=N\C[SiH3])OC C7H13NOSi
C -3.153 1.688 0.462
C -2.169 0.995 -0.363
C -1.344 0.427 -1.035
C -0.317 -0.273 -1.803
C 1.014 -0.304 -1.082
N 1.317 -0.914 -0.016
C 0.300 -1.662 0.700
Si -0.040 -0.796 2.336
O 1.926 0.437 -1.745
C 3.217 0.496 -1.143
H -4.035 1.068 0.614
H -3.467 2.618 -0.009
H -2.730 1.923 1.437
H -0.638 -1.299 -1.995
H -0.167 0.211 -2.766
H 0.700 -2.652 0.928
H -0.636 -1.803 0.151
H 1.172 -0.831 3.176
H -0.427 0.609 2.111
H -1.134 -1.491 3.050
H 3.805 1.142 -1.786
H 3.656 -0.497 -1.084
H 3.149 0.907 -0.139

Rotational constants (GHz): 1.205, 0.796, 0.558